# Tautomers (calculated, gas phase, 298.15 K, from a machine-learned potential, ±0.5 kcal/mol)

| tautomer A | tautomer B | ΔH (A to B) (kcal/mol) | ΔG (A to B) (kcal/mol) | B at equilibrium (%) |
| --- | --- | --- | --- | --- |
| O=C(C=CO)NCc1ccccc1 | O=CCC(=O)NCc1ccccc1 | 2.4 | 1.5 | 7 |
| O=CCC(O)=NCc1ccccc1 | O=CCC(=O)NCc1ccccc1 | -15.4 | -15.3 | >99 |
| OC=CC(O)=NCc1ccccc1 | O=CCC(=O)NCc1ccccc1 | -11.5 | -12.8 | >99 |
| O=CC=C(O)NCc1ccccc1 | O=CCC(=O)NCc1ccccc1 | -3.6 | -4.2 | >99 |
| O=CCNC(O)=CBr | O=CCNC(=O)CBr | -23.2 | -23.7 | >99 |
| O=CCN=C(O)CBr | O=CCNC(=O)CBr | -15.8 | -16.5 | >99 |
| OC=CNC(O)=CBr | O=CCNC(=O)CBr | -30.5 | -29.7 | >99 |
| OC=CN=C(O)CBr | O=CCNC(=O)CBr | -16.2 | -17.0 | >99 |
| O=CCNC(O)=CC(F)(F)F | O=CCNC(=O)CC(F)(F)F | -20.5 | -20.7 | >99 |
| O=C(CC(F)(F)F)NC=CO | O=CCNC(=O)CC(F)(F)F | -5.1 | -6.0 | >99 |
| OC=CN=C(O)CC(F)(F)F | O=CCNC(=O)CC(F)(F)F | -15.8 | -16.5 | >99 |
| O=CCN=C(O)CC(F)(F)F | O=CCNC(=O)CC(F)(F)F | -15.3 | -15.9 | >99 |